Computed deprotonation enthalpies (isolated molecules, 298.15 K, ±0.6 kcal/mol):

CC(=O)CCN=O:

ion formed	atom	deprotonation enthalpy (kcal/mol)
CC(=O)[CH-]CN=O	C	354.5
[CH2-]C(=O)CCN=O	C	361.2

COc1ccc2ccc(CO)cc2n1:

ion formed	atom	deprotonation enthalpy (kcal/mol)
COc1ccc2ccc(C[O-])cc2n1	O	366.5

OCCC=Cc1cccc(CO)c1:

ion formed	atom	deprotonation enthalpy (kcal/mol)
[O-]Cc1cccc(C=CCCO)c1	O	366.0
[O-]CCC=Cc1cccc(CO)c1	O	369.5